# Tautomers (computed, gas phase, 298.15 K, machine-learned potential, ±0.6 kcal/mol)

| tautomer A | tautomer B | ΔH (A to B) (kcal/mol) | ΔG (A to B) (kcal/mol) |
| --- | --- | --- | --- |
| O=C(O)CSCCc1ccccc1 | OC(O)=CSCCc1ccccc1 | 19.3 | 19.3 |